Tautomeric equilibria (computed, isolated molecules, 298.15 K, machine-learned potential, ±1.7 kJ/mol):

| tautomer A | tautomer B | ΔH (A to B) (kJ/mol) | ΔG (A to B) (kJ/mol) | B at equilibrium (%) |
| --- | --- | --- | --- | --- |
| NCc1cocc1C(N)=O | N=C(O)c1cocc1CN | 48.7 | 50.1 | <1 |
| NCc1cocc1O | NCC1=COCC1=O | -8.4 | -12.2 | >99 |